# Bond strengths of CC1CC1C=CS (calculated, gas phase, 298.15 K, machine-learned potential, ±0.4 kcal/mol)

bond: radicals formed, bond dissociation enthalpy (kcal/mol)
C-C: [CH3] + SC=CC1[CH]C1, 98.5
C-C: CC1[CH]C1 + [CH]=CS, 110.8
C-S: [CH]=CC1CC1C + [SH], 87.9
C-H: [CH2]C1CC1C=CS + [H], 97.7
C-H: C[C]1CC1C=CS + [H], 105.8
C-H: CC1[CH]C1C=CS + [H], 108.8
C-H: CC1C[C]1C=CS + [H], 92.1
C-H: CC1CC1[C]=CS + [H], 106.1
C-H: CC1CC1C=[C]S + [H], 105.0
S-H: CC1CC1C=C[S] + [H], 79.4